## Calculated effects of one substituent (gas phase, 298.15 K, machine-learned potential, ±0.5 kcal/mol)

### Bond dissociation enthalpy

substituent,molecule,product,bond dissociation enthalpy (kcal/mol)
acetyl,CC(=O)c1ccc(C(C)(C)C)o1,CC(=O)c1[c]cc(C(C)(C)C)o1 + [H],120.3
formyl,CC(C)(C)c1ccc(C=O)o1,CC(C)(C)c1c[c]c(C=O)o1 + [H],120.0
cyclopropyl,CC(C)(C)c1ccc(C2CC2)o1,CC(C)(C)c1c[c]c(C2CC2)o1 + [H],119.8
cyano,CC(C)(C)c1ccc(C#N)o1,CC(C)(C)c1c[c]c(C#N)o1 + [H],120.7
acetoxy,CC(=O)Oc1ccc(C(C)(C)C)o1,CC(=O)Oc1[c]cc(C(C)(C)C)o1 + [H],120.9
methoxy,COc1ccc(C(C)(C)C)o1,COc1[c]cc(C(C)(C)C)o1 + [H],120.6
chloro,CC(C)(C)c1ccc(Cl)o1,CC(C)(C)c1c[c]c(Cl)o1 + [H],121.0
nitro,CC(C)(C)c1ccc([N+](=O)[O-])o1,CC(C)(C)c1c[c]c([N+](=O)[O-])o1 + [H],121.8
methoxycarbonyl,COC(=O)c1ccc(C(C)(C)C)o1,COC(=O)c1[c]cc(C(C)(C)C)o1 + [H],120.3
fluoro,CC(C)(C)c1ccc(F)o1,CC(C)(C)c1c[c]c(F)o1 + [H],121.7
vinyl,C=Cc1ccc(C(C)(C)C)o1,C=Cc1[c]cc(C(C)(C)C)o1 + [H],119.7
hydroxymethyl,CC(C)(C)c1ccc(CO)o1,CC(C)(C)c1c[c]c(CO)o1 + [H],119.8

substituent,molecule,product,bond dissociation enthalpy (kcal/mol)
acetoxy,CSCCCCCOC(C)=O,CSCCC[CH]COC(C)=O + [H],98.6
ethynyl,C#CCCCCCSC,C#CC[CH]CCCSC + [H],99.5
formyl,CSCCCCCC=O,CSCCC[CH]CC=O + [H],99.2
benzyl,CSCCCCCCc1ccccc1,CSCCC[CH]CCc1ccccc1 + [H],97.6
methylthio,CSCCCCCSC,CSC[CH]CCCSC + [H],97.5
methoxy,COCCCCCSC,COC[CH]CCCSC + [H],100.1
dimethylamino,CSCCCCCN(C)C,CSCCC[CH]CN(C)C + [H],98.2
aminomethyl,CSCCCCCCN,CSCCC[CH]CCN + [H],97.9
tert-butyl,CSCCCCCC(C)(C)C,CSCCC[CH]CC(C)(C)C + [H],98.5
bromo,CSCCCCCBr,CSCCC[CH]CBr + [H],95.9
chloro,CSCCCCCCl,CSCCC[CH]CCl + [H],97.4
cyano,CSCCCCCC#N,CSCCC[CH]CC#N + [H],100.4

### Proton affinity

substituent,molecule,product,proton affinity (kcal/mol)
methoxy,COCNS(=O)(=O)COC,COCNS(=O)(=[OH+])COC,198.2
trifluoromethyl,COCS(=O)(=O)NCC(F)(F)F,COCS(=O)(=[OH+])NCC(F)(F)F,189.8
methyl,CCNS(=O)(=O)COC,CCNS(=O)(=[OH+])COC,194.4
fluoro,COCS(=O)(=O)NCF,COCS(=O)(=[OH+])NCF,186.9
benzyl,COCS(=O)(=O)NCCc1ccccc1,COCS(=O)(=[OH+])NCCc1ccccc1,201.0
ethynyl,C#CCNS(=O)(=O)COC,C#CCNS(=O)(=[OH+])COC,192.0
tert-butyl,COCS(=O)(=O)NCC(C)(C)C,COCS(=O)(=[OH+])NCC(C)(C)C,197.3
mercapto,COCS(=O)(=O)NCS,COCS(=O)(=[OH+])NCS,194.3
hydroxymethyl,COCS(=O)(=O)NCCO,COCS(=O)(=[OH+])NCCO,205.4
chloro,COCS(=O)(=O)NCCl,COCS(=O)(=[OH+])NCCl,190.6
formyl,COCS(=O)(=O)NCC=O,COCS(=O)(=[OH+])NCC=O,199.6
bromo,COCS(=O)(=O)NCBr,COCS(=O)(=[OH+])NCBr,191.1